Enthalpies of homolysis of CS(=O)(=O)CC#CCCO (computed, gas phase, 298.15 K, ±0.5 kcal/mol):

bond  radicals formed                                enthalpy of homolysis (kcal/mol)
C-S   C[S](=O)=O + [CH2]C#CCCO                       61.6
C-S   methyl radical, [CH3] + O=[S](=O)CC#CCCO       73.7
C-C   [CH2]C#CCS(C)(=O)=O + [CH2]O                   79.0
C-H   CS(=O)(=O)[CH]C#CCCO + hydrogen atom, [H]      90.1
C-H   CS(=O)(=O)CC#C[CH]CO + hydrogen atom, [H]      90.4
C-H   CS(=O)(=O)CC#CC[CH]O + hydrogen atom, [H]      96.1
C-O   [CH2]CC#CCS(C)(=O)=O + hydroxyl radical, [OH]  98.2
C-H   [CH2]S(=O)(=O)CC#CCCO + hydrogen atom, [H]     105.1
O-H   CS(=O)(=O)CC#CCC[O] + hydrogen atom, [H]       108.1
C-C   [CH2]S(C)(=O)=O + [C]#CCCO                     128.0
C-C   [C]#CCS(C)(=O)=O + [CH2]CO                     129.8